Conformers, computed (isolated molecules, atoms numbered as in the SMILES, hydrogens last, ±0.004 eV)

CC(=O)C(F)(F)c1cnc([C@H](NC(F)(F)F)[C@@H](C)N(C)C)[nH]1

{"conformer": "1", "shape": "C1-C2-C4-F5 -11°; C2-C4-C7-C8 -128°; N9-C10-C11-N12 -8°; C10-C11-N12-C13 117°; C11-N12-C13-F14 -175°; hydrogen bond N12-H···N9 2.12 Å; hydrogen bond N22-H···N19 2.10 Å", "relative_energy_ev": 0.000}
{"conformer": "2", "shape": "C1-C2-C4-F5 -26°; C2-C4-C7-C8 28°; N9-C10-C11-N12 -169°; C10-C11-N12-C13 90°; C11-N12-C13-F14 175°; hydrogen bond N12-H···N19 2.16 Å", "relative_energy_ev": 0.106}
{"conformer": "3", "shape": "C1-C2-C4-F5 -4°; C2-C4-C7-C8 -122°; N9-C10-C11-N12 -36°; C10-C11-N12-C13 -73°; C11-N12-C13-F14 -84°; hydrogen bond N22-H···N19 2.00 Å", "relative_energy_ev": 0.141}
{"conformer": "4", "shape": "C1-C2-C4-F5 -29°; C2-C4-C7-C8 28°; N9-C10-C11-N12 -36°; C10-C11-N12-C13 -73°; C11-N12-C13-F14 157°; hydrogen bond N22-H···N19 2.01 Å", "relative_energy_ev": 0.213}

CC(=O)C(F)(F)c1nsc(C(F)(F)NC(=O)c2cn[nH]n2)n1

{"conformer": "1", "shape": "C1-C2-C4-F5 40°; C2-C4-C7-N8 -1°; S9-C10-C11-F12 -108°; C10-C11-N14-C15 -47°; C11-N14-C15-O16 -3°", "relative_energy_ev": 0.000}
{"conformer": "2", "shape": "C1-C2-C4-F5 135°; C2-C4-C7-N8 -128°; S9-C10-C11-F12 -6°; C10-C11-N14-C15 48°; C11-N14-C15-O16 1°", "relative_energy_ev": 0.008}
{"conformer": "3", "shape": "C1-C2-C4-F5 -18°; C2-C4-C7-N8 134°; S9-C10-C11-F12 -106°; C10-C11-N14-C15 -48°; C11-N14-C15-O16 -2°", "relative_energy_ev": 0.008}
{"conformer": "4", "shape": "C1-C2-C4-F5 -145°; C2-C4-C7-N8 -52°; S9-C10-C11-F12 6°; C10-C11-N14-C15 -46°; C11-N14-C15-O16 -5°", "relative_energy_ev": 0.022}
{"conformer": "5", "shape": "C1-C2-C4-F5 161°; C2-C4-C7-N8 104°; S9-C10-C11-F12 9°; C10-C11-N14-C15 -46°; C11-N14-C15-O16 -8°", "relative_energy_ev": 0.035}

CC(=O)C(F)(F)c1snnc1O

{"conformer": "1", "shape": "C1-C2-C4-F5 123°; C2-C4-C7-S8 129°; N10-C11-O12-H16 -169°; hydrogen bond O12-H···O3 1.82 Å", "relative_energy_ev": 0.000}
{"conformer": "2", "shape": "C1-C2-C4-F5 6°; C2-C4-C7-S8 128°; N10-C11-O12-H16 -3°", "relative_energy_ev": 0.064}
{"conformer": "3", "shape": "C1-C2-C4-F5 145°; C2-C4-C7-S8 -68°; N10-C11-O12-H16 -173°", "relative_energy_ev": 0.153}

CC(=O)[C@H](N(C)C)N(c1cc(/C=N/O)ccn1)C1CCCC1

{"conformer": "1", "shape": "C1-C2-C4-N5 -4°; C2-C4-N5-C6 155°; C2-C4-N8-C9 43°; C4-N8-C9-C10 -173°; C10-C11-C12-N13 -179°", "relative_energy_ev": 0.000}
{"conformer": "2", "shape": "C1-C2-C4-N5 180°; C2-C4-N5-C6 172°; C2-C4-N8-C9 -114°; C4-N8-C9-C10 -170°; C10-C11-C12-N13 -179°", "relative_energy_ev": 0.009}
{"conformer": "3", "shape": "C1-C2-C4-N5 -158°; C2-C4-N5-C6 64°; C2-C4-N8-C9 -121°; C4-N8-C9-C10 171°; C10-C11-C12-N13 -180°", "relative_energy_ev": 0.022}
{"conformer": "4", "shape": "C1-C2-C4-N5 177°; C2-C4-N5-C6 71°; C2-C4-N8-C9 49°; C4-N8-C9-C10 25°; C10-C11-C12-N13 2°", "relative_energy_ev": 0.036}
{"conformer": "5", "shape": "C1-C2-C4-N5 -174°; C2-C4-N5-C6 -71°; C2-C4-N8-C9 39°; C4-N8-C9-C10 11°; C10-C11-C12-N13 -1°", "relative_energy_ev": 0.051}